Conformers (computed, isolated molecules, atoms numbered as in the SMILES, hydrogens last, ±0.4 kJ/mol)

COC(=O)/C=C/[C@@H]1C[C@H]1OC

conformer: shape | relative energy (kJ/mol)
1: C1-O2-C3-O4 0°; O2-C3-C5-C6 -180°; C5-C6-C7-C8 15°; C8-C9-O10-C11 153° | 0.00
2: C1-O2-C3-O4 -1°; O2-C3-C5-C6 -1°; C5-C6-C7-C8 14°; C8-C9-O10-C11 153° | 2.90
3: C1-O2-C3-O4 0°; O2-C3-C5-C6 179°; C5-C6-C7-C8 -8°; C8-C9-O10-C11 -83° | 3.66
4: C1-O2-C3-O4 0°; O2-C3-C5-C6 3°; C5-C6-C7-C8 25°; C8-C9-O10-C11 -81° | 6.41

COC(=O)/C=C\[C@@H]1C[C@@H]1OC

1: C1-O2-C3-O4 0°; O2-C3-C5-C6 177°; C5-C6-C7-C8 -144°; C8-C9-O10-C11 -155° | 0.00
2: C1-O2-C3-O4 0°; O2-C3-C5-C6 -178°; C5-C6-C7-C8 -138°; C8-C9-O10-C11 82° | 3.90

COC(=O)/C=C\[C@@H]1C[C@H]1OC

1: C1-O2-C3-O4 0°; O2-C3-C5-C6 177°; C5-C6-C7-C8 -156°; C8-C9-O10-C11 148° | 0.00
2: C1-O2-C3-O4 0°; O2-C3-C5-C6 -173°; C5-C6-C7-C8 34°; C8-C9-O10-C11 154° | 14.58